## Calculated bond dissociation enthalpy by substituent (isolated molecules, 298.15 K, ±0.5 kcal/mol)

substituent: molecule; product; bond dissociation enthalpy (kcal/mol)
2-hydroxyethyl: OCCCc1ccccc1; OCCCc1[c]cccc1 + [H]; 112.1
2-oxopropyl: CC(=O)CCc1ccccc1; CC(=O)CCc1[c]cccc1 + [H]; 112.2
dihydroxyboryl: OB(O)Cc1ccccc1; OB(O)Cc1[c]cccc1 + [H]; 112.3
tert-butyl: CC(C)(C)Cc1ccccc1; CC(C)(C)Cc1[c]cccc1 + [H]; 112.3
isopropyl: CC(C)Cc1ccccc1; CC(C)Cc1[c]cccc1 + [H]; 112.4
acetamido: CC(=O)NCc1ccccc1; CC(=O)NCc1[c]cccc1 + [H]; 112.4
dimethylphosphino: CP(C)Cc1ccccc1; CP(C)Cc1[c]cccc1 + [H]; 112.4
benzyl: c1ccc(CCc2ccccc2)cc1; [c]1ccccc1CCc1ccccc1 + [H]; 112.4
aminomethyl: NCCc1ccccc1; NCCc1[c]cccc1 + [H]; 112.4
cyclopropyl: benzylcyclopropane, c1ccc(CC2CC2)cc1; [c]1ccccc1CC1CC1 + [H]; 112.4
oxiranyl: benzyloxirane, c1ccc(CC2CO2)cc1; [c]1ccccc1CC1CO1 + [H]; 112.4
cyclobutyl: benzylcyclobutane, c1ccc(CC2CCC2)cc1; [c]1ccccc1CC1CCC1 + [H]; 112.5
trimethylsilyl: C[Si](C)(C)Cc1ccccc1; C[Si](C)(C)Cc1[c]cccc1 + [H]; 112.5
cyanomethyl: N#CCCc1ccccc1; N#CCCc1[c]cccc1 + [H]; 112.5
phenoxy: c1ccc(COc2ccccc2)cc1; [c]1ccccc1COc1ccccc1 + [H]; 112.5
4-methylphenyl: Cc1ccc(Cc2ccccc2)cc1; Cc1ccc(Cc2[c]cccc2)cc1 + [H]; 112.5
4-methoxyphenyl: COc1ccc(Cc2ccccc2)cc1; COc1ccc(Cc2[c]cccc2)cc1 + [H]; 112.5
4-aminophenyl: Nc1ccc(Cc2ccccc2)cc1; Nc1ccc(Cc2[c]cccc2)cc1 + [H]; 112.5
methoxymethyl: COCCc1ccccc1; COCCc1[c]cccc1 + [H]; 112.6
isopropenyl: C=C(C)Cc1ccccc1; C=C(C)Cc1[c]cccc1 + [H]; 112.6
4-fluorophenyl: Fc1ccc(Cc2ccccc2)cc1; Fc1ccc(Cc2[c]cccc2)cc1 + [H]; 112.6
silyl: [SiH3]Cc1ccccc1; [SiH3]Cc1[c]cccc1 + [H]; 112.6
4-(trifluoromethyl)phenyl: FC(F)(F)c1ccc(Cc2ccccc2)cc1; FC(F)(F)c1ccc(Cc2[c]cccc2)cc1 + [H]; 112.7
dimethylamino: CN(C)Cc1ccccc1; CN(C)Cc1[c]cccc1 + [H]; 112.7
formyl: O=CCc1ccccc1; O=CCc1[c]cccc1 + [H]; 112.7
4-cyanophenyl: N#Cc1ccc(Cc2ccccc2)cc1; N#Cc1ccc(Cc2[c]cccc2)cc1 + [H]; 112.7
carboxymethyl: O=C(O)CCc1ccccc1; O=C(O)CCc1[c]cccc1 + [H]; 112.7
mercapto: SCc1ccccc1; SCc1[c]cccc1 + [H]; 112.7
methylsulfonyl: CS(=O)(=O)Cc1ccccc1; CS(=O)(=O)Cc1[c]cccc1 + [H]; 112.8
acetoxy: CC(=O)OCc1ccccc1; CC(=O)OCc1[c]cccc1 + [H]; 112.8
2-thienyl: 2-benzylthiophene, c1ccc(Cc2cccs2)cc1; [c]1ccccc1Cc1cccs1 + [H]; 112.8
propynyl: CC#CCc1ccccc1; CC#CCc1[c]cccc1 + [H]; 112.8
carbamoyl: NC(=O)Cc1ccccc1; NC(=O)Cc1[c]cccc1 + [H]; 112.8
2-furyl: 2-benzylfuran, c1ccc(Cc2ccco2)cc1; [c]1ccccc1Cc1ccco1 + [H]; 112.9
methoxycarbonyl: COC(=O)Cc1ccccc1; COC(=O)Cc1[c]cccc1 + [H]; 113.0
trifluoromethyl: FC(F)(F)Cc1ccccc1; FC(F)(F)Cc1[c]cccc1 + [H]; 113.1
bromo: BrCc1ccccc1; BrCc1[c]cccc1 + [H]; 113.1
trifluoromethoxy: FC(F)(F)OCc1ccccc1; FC(F)(F)OCc1[c]cccc1 + [H]; 113.2
difluoromethyl: FC(F)Cc1ccccc1; FC(F)Cc1[c]cccc1 + [H]; 113.3
nitro: O=[N+]([O-])Cc1ccccc1; O=[N+]([O-])Cc1[c]cccc1 + [H]; 113.4